Computed geometry (isolated molecules, Å, at the energy minimum):

**Cc1cc(Oc2ccccc2)on1, C10H9NO2**

22
Cc1cc(Oc2ccccc2)on1 C10H9NO2
H -0.6223 -0.1421 1.1480
N -3.1355 1.5245 -0.2045
H 2.0696 -3.0873 -1.0425
C 1.0432 0.1204 -1.1369
C -3.4416 0.6095 2.0127
H 0.1080 -1.7111 -1.7210
C 2.0924 -2.0144 -0.9184
C -1.2916 0.4224 0.5272
H -4.4219 1.0616 1.8901
H 2.1536 1.8310 -0.5067
C 3.2508 -0.0147 -0.2351
H 4.0733 -1.9910 -0.0935
H 4.1267 0.4673 0.1743
C -1.0694 0.9175 -0.7173
C 0.9924 -1.2551 -1.2999
C -2.6243 0.8465 0.7914
C 3.2200 -1.3965 -0.3859
H -2.9577 1.0430 2.8864
O -0.0332 0.8993 -1.5582
O -2.1245 1.5710 -1.1894
H -3.5627 -0.4578 2.1901
C 2.1547 0.7558 -0.6109

Rotational constants (GHz): 2.015, 0.433, 0.406

**O=C(C[SiH3])CCCO, C5H12O2Si**

20
O=C(C[SiH3])CCCO C5H12O2Si
H 3.2670 1.6446 0.4592
Si 2.0422 2.4144 0.1875
H 1.7853 2.4285 -1.2668
C -0.6223 0.0447 -0.5521
C 0.5777 1.6227 1.0702
H -0.3038 2.2411 0.8959
H -1.6030 0.3641 -0.1870
C -0.6822 -1.3683 -1.1160
H -1.5625 -3.2917 -0.7482
O 0.9725 -0.7135 1.0703
H -2.6639 -1.9363 -0.5071
C 0.3568 0.2183 0.5896
H 0.8021 1.6015 2.1362
O -1.4251 -2.2610 1.0443
H 2.2008 3.8002 0.6643
H 0.3206 -1.7990 -1.1047
C -1.6372 -2.2737 -0.3546
H -0.3398 0.7685 -1.3217
H -0.4789 -2.1693 1.1981
H -1.0063 -1.3357 -2.1572

Rotational constants (GHz): 4.094, 0.761, 0.709

**c1ccc(C[C@@]23NCS[C@@H]2[C@@H]2CC[C@@H]2N3)cc1, C14H18N2S**

35
c1ccc(C[C@@]23NCS[C@@H]2[C@@H]2CC[C@@H]2N3)cc1 C14H18N2S
H -1.0204 2.2809 5.0437
H -1.3488 -0.1232 4.5526
C -1.3504 0.1518 2.4264
H 2.4406 0.7342 -1.8938
H 1.9289 -3.5047 -2.0776
C -1.2466 1.0511 1.3639
C 2.2959 0.9864 -0.8474
C 0.3746 -2.3175 -3.2100
C -1.0831 2.4073 1.6570
H -1.5097 -0.8994 2.2215
H -0.8723 3.9030 3.1786
N 0.9415 1.4363 -0.6388
C -1.2674 0.5892 3.7436
H -1.5066 -1.7173 -2.1055
H -0.6687 0.4855 -2.6121
C 1.4890 -2.5136 -2.1558
C -0.9993 2.8493 2.9728
H -1.7670 1.3440 -0.6836
H -1.0280 3.1214 0.8446
H 3.0172 1.7354 -0.5342
C 0.4765 -2.1232 -1.0487
H -0.1170 -3.2559 -3.4633
H 0.8750 1.8303 0.2934
C 0.7761 -0.9829 -0.0691
H 0.3645 -1.1913 0.9157
H 0.6281 -1.7802 -4.1208
C 0.0775 0.2737 -0.7041
H 0.0599 -2.9964 -0.5511
C -0.4292 -1.5344 -2.1575
S 2.5117 -0.5248 0.1806
H 2.2853 -1.7799 -2.2436
H -1.8969 -0.3244 -0.1363
C -1.2911 0.5811 -0.0635
N -0.0548 -0.1317 -2.0984
C -1.0853 1.9396 4.0206

Rotational constants (GHz): 0.892, 0.284, 0.270

**c1ccc(C[C@@]23NCS[C@@H]2[C@H]2CC[C@H]2N3)cc1, C14H18N2S**

35
c1ccc(C[C@@]23NCS[C@@H]2[C@H]2CC[C@H]2N3)cc1 C14H18N2S
H 0.0345 -3.0673 2.8140
C -0.0704 0.8692 -1.4391
C 1.4595 -0.9708 0.5528
H -2.6174 -1.3475 -1.1079
H -1.1043 -1.3418 -0.1841
H 0.8453 4.2951 -1.6203
H -2.4190 -0.3551 1.6912
H -2.2032 0.9558 -1.8859
C -2.6047 0.0212 0.6877
H 2.5756 0.5625 -0.4101
H 2.2134 -1.5852 -1.3591
C -1.9567 -0.7406 -0.4932
H 2.0792 2.6713 -0.5687
H 0.4827 -4.7022 1.0099
C 0.3492 3.3944 -1.2703
H -0.6373 3.6505 -0.8880
N 1.1178 2.7220 -0.2507
H 1.5878 -3.9528 -1.0764
H -3.6742 0.1674 0.5389
C 0.8556 -1.4092 1.7326
C -1.5330 0.6249 -1.0975
H -2.3181 2.2332 0.3123
H -0.3587 2.0537 1.5541
C 1.7257 -1.9066 -0.4469
C 1.3755 -3.2436 -0.2886
N -0.4740 1.3123 0.8797
C 0.5057 -2.7443 1.8960
H 0.6452 -0.6940 2.5147
C -1.7996 1.2722 0.2772
H 0.4112 -0.0256 -1.8281
H 2.1756 0.9121 1.2706
C 1.7904 0.4780 0.3456
S 0.1789 2.2024 -2.6465
C 0.6040 1.3527 -0.0991
C 0.7576 -3.6646 0.8829

Rotational constants (GHz): 0.769, 0.343, 0.308